Computed conformers (isolated molecules, atoms numbered as in the SMILES, hydrogens last, machine-learned potential, ±0.1 kcal/mol):

C=C[C@H](OC/C=C/NC(C)=O)c1cccs1:

conformer: shape, relative energy (kcal/mol)
1: C1-C2-C3-O4 -125°; C2-C3-O4-C5 177°; C3-O4-C5-C6 -66°; O4-C5-C6-C7 113°; C6-C7-N8-C9 174°, 0.00
2: C1-C2-C3-O4 133°; C2-C3-O4-C5 148°; C3-O4-C5-C6 65°; O4-C5-C6-C7 -115°; C6-C7-N8-C9 -175°, 1.03
3: C1-C2-C3-O4 -2°; C2-C3-O4-C5 151°; C3-O4-C5-C6 64°; O4-C5-C6-C7 -115°; C6-C7-N8-C9 -176°, 1.07
4: C1-C2-C3-O4 -119°; C2-C3-O4-C5 77°; C3-O4-C5-C6 78°; O4-C5-C6-C7 6°; C6-C7-N8-C9 166°, 1.85
5: C1-C2-C3-O4 -2°; C2-C3-O4-C5 160°; C3-O4-C5-C6 -80°; O4-C5-C6-C7 -10°; C6-C7-N8-C9 -177°, 2.00

C=C[C@H](OC/C=C/O)C(C)C:

1: C1-C2-C3-O4 -120°; C2-C3-O4-C5 71°; C3-O4-C5-C6 70°; O4-C5-C6-C7 -119°; C6-C7-O8-H20 0°, 0.00
2: C1-C2-C3-O4 8°; C2-C3-O4-C5 83°; C3-O4-C5-C6 76°; O4-C5-C6-C7 -116°; C6-C7-O8-H20 0°, 0.59
3: C1-C2-C3-O4 -119°; C2-C3-O4-C5 71°; C3-O4-C5-C6 176°; O4-C5-C6-C7 117°; C6-C7-O8-H20 1°, 0.75
4: C1-C2-C3-O4 10°; C2-C3-O4-C5 82°; C3-O4-C5-C6 -175°; O4-C5-C6-C7 116°; C6-C7-O8-H20 1°, 1.13
5: C1-C2-C3-O4 18°; C2-C3-O4-C5 79°; C3-O4-C5-C6 -174°; O4-C5-C6-C7 -113°; C6-C7-O8-H20 -1°, 1.63

C=C[C@H](OC/C=C/O)[N+](=O)[O-]:

1: C1-C2-C3-O4 -5°; C2-C3-O4-C5 166°; C3-O4-C5-C6 -69°; O4-C5-C6-C7 116°; C6-C7-O8-H20 0°, 0.00
2: C1-C2-C3-O4 -3°; C2-C3-O4-C5 157°; C3-O4-C5-C6 64°; O4-C5-C6-C7 -114°; C6-C7-O8-H20 -4°, 0.37
3: C1-C2-C3-O4 -137°; C2-C3-O4-C5 162°; C3-O4-C5-C6 66°; O4-C5-C6-C7 -114°; C6-C7-O8-H20 -4°, 0.69
4: C1-C2-C3-O4 -135°; C2-C3-O4-C5 178°; C3-O4-C5-C6 -61°; O4-C5-C6-C7 112°; C6-C7-O8-H20 180°, 0.88
5: C1-C2-C3-O4 -137°; C2-C3-O4-C5 172°; C3-O4-C5-C6 175°; O4-C5-C6-C7 114°; C6-C7-O8-H20 1°, 1.29

C=C[C@H](OC/C=C\O)[N+](=O)[O-]:

1: C1-C2-C3-O4 -3°; C2-C3-O4-C5 166°; C3-O4-C5-C6 169°; O4-C5-C6-C7 -61°; C6-C7-O8-H20 7°; hydrogen bond O8-H···O10 2.00 Å, 0.00
2: C1-C2-C3-O4 -132°; C2-C3-O4-C5 165°; C3-O4-C5-C6 -63°; O4-C5-C6-C7 101°; C6-C7-O8-H20 -12°; hydrogen bond O8-H···O11 1.90 Å, 1.30
3: C1-C2-C3-O4 130°; C2-C3-O4-C5 167°; C3-O4-C5-C6 169°; O4-C5-C6-C7 -59°; C6-C7-O8-H20 7°; hydrogen bond O8-H···O11 2.03 Å, 1.74
4: C1-C2-C3-O4 3°; C2-C3-O4-C5 167°; C3-O4-C5-C6 -69°; O4-C5-C6-C7 -37°; C6-C7-O8-H20 7°; hydrogen bond O8-H···O4 1.99 Å, 1.87

C=C[C@H](OC/C=C/O)c1ccc(C)cc1:

1: C1-C2-C3-O4 2°; C2-C3-O4-C5 176°; C3-O4-C5-C6 -65°; O4-C5-C6-C7 117°; C6-C7-O8-H24 -1°, 0.00
2: C1-C2-C3-O4 -2°; C2-C3-O4-C5 148°; C3-O4-C5-C6 60°; O4-C5-C6-C7 -119°; C6-C7-O8-H24 -4°, 1.50
3: C1-C2-C3-O4 131°; C2-C3-O4-C5 146°; C3-O4-C5-C6 60°; O4-C5-C6-C7 -117°; C6-C7-O8-H24 -4°, 1.61
4: C1-C2-C3-O4 -120°; C2-C3-O4-C5 72°; C3-O4-C5-C6 -179°; O4-C5-C6-C7 -114°; C6-C7-O8-H24 -1°, 1.62
5: C1-C2-C3-O4 2°; C2-C3-O4-C5 171°; C3-O4-C5-C6 -175°; O4-C5-C6-C7 -114°; C6-C7-O8-H24 -178°, 2.14

C=C[C@H](OC/C=C/O)c1ccc(N)cc1:

1: C1-C2-C3-O4 -123°; C2-C3-O4-C5 175°; C3-O4-C5-C6 -65°; O4-C5-C6-C7 117°; C6-C7-O8-H24 0°, 0.00
2: C1-C2-C3-O4 -123°; C2-C3-O4-C5 68°; C3-O4-C5-C6 69°; O4-C5-C6-C7 -118°; C6-C7-O8-H24 1°, 0.42
3: C1-C2-C3-O4 1°; C2-C3-O4-C5 170°; C3-O4-C5-C6 180°; O4-C5-C6-C7 -1°; C6-C7-O8-H24 0°, 1.40
4: C1-C2-C3-O4 -125°; C2-C3-O4-C5 149°; C3-O4-C5-C6 59°; O4-C5-C6-C7 -118°; C6-C7-O8-H24 -5°, 1.52
5: C1-C2-C3-O4 -123°; C2-C3-O4-C5 165°; C3-O4-C5-C6 -81°; O4-C5-C6-C7 -10°; C6-C7-O8-H24 1°, 1.95